Computed conformers (gas phase, atoms numbered as in the SMILES, hydrogens last, ±0.4 kJ/mol)

**NC/C(Cc1nnno1)=N\OC(F)F**

| conformer | shape | ΔE (kJ/mol) |
| --- | --- | --- |
| 1 | H15-N1-C2-C3 154°; N1-C2-C3-C4 3°; C2-C3-C4-C5 70°; C3-C4-C5-N6 -11°; C3-N10-O11-C12 171° | 0.00 |
| 2 | H15-N1-C2-C3 155°; N1-C2-C3-C4 1°; C2-C3-C4-C5 69°; C3-C4-C5-N6 -6°; C3-N10-O11-C12 -172° | 0.82 |
| 3 | H15-N1-C2-C3 -56°; N1-C2-C3-C4 113°; C2-C3-C4-C5 -61°; C3-C4-C5-N6 -3°; C3-N10-O11-C12 -169° | 5.08 |
| 4 | H15-N1-C2-C3 73°; N1-C2-C3-C4 91°; C2-C3-C4-C5 68°; C3-C4-C5-N6 1°; C3-N10-O11-C12 -170° | 9.18 |

**NC[C@@](Cl)(CC(O)(F)F)c1c(Cl)cc(Cl)c(S)c1Cl**

| conformer | shape | ΔE (kJ/mol) |
| --- | --- | --- |
| 1 | H20-N1-C2-C3 -89°; N1-C2-C3-Cl4 160°; C2-C3-C5-C6 58°; C3-C5-C6-O7 34°; C5-C6-O7-H26 -64°; hydrogen bond O7-H···N1 1.80 Å | 0.00 |
| 2 | H20-N1-C2-C3 77°; N1-C2-C3-Cl4 -59°; C2-C3-C5-C6 85°; C3-C5-C6-O7 -166°; C5-C6-O7-H26 -173° | 1.63 |
| 3 | H20-N1-C2-C3 -163°; N1-C2-C3-Cl4 -58°; C2-C3-C5-C6 84°; C3-C5-C6-O7 73°; C5-C6-O7-H26 180° | 3.62 |
| 4 | H20-N1-C2-C3 -52°; N1-C2-C3-Cl4 61°; C2-C3-C5-C6 77°; C3-C5-C6-O7 179°; C5-C6-O7-H26 179° | 4.46 |
| 5 | H20-N1-C2-C3 -72°; N1-C2-C3-Cl4 -59°; C2-C3-C5-C6 60°; C3-C5-C6-O7 -79°; C5-C6-O7-H26 -178° | 9.54 |

**NC[C@@](F)(Cn1ccnn1)C[C@@]1(CCCl)CCS[C@@H](Cl)C1**

| conformer | shape | ΔE (kJ/mol) |
| --- | --- | --- |
| 1 | H22-N1-C2-C3 -66°; N1-C2-C3-F4 67°; C2-C3-C5-N6 -174°; C3-C5-N6-C7 53°; C2-C3-C11-C12 -71°; C11 on C12 equatorial; C13 on C12 axial; Cl20 on C19 equatorial | 0.00 |
| 2 | H22-N1-C2-C3 -80°; N1-C2-C3-F4 -176°; C2-C3-C5-N6 -50°; C3-C5-N6-C7 90°; C2-C3-C11-C12 55°; C11 on C12 equatorial; C13 on C12 axial; Cl20 on C19 equatorial | 1.21 |
| 3 | H22-N1-C2-C3 65°; N1-C2-C3-F4 -63°; C2-C3-C5-N6 58°; C3-C5-N6-C7 -90°; C2-C3-C11-C12 44° | 7.29 |
| 4 | H22-N1-C2-C3 168°; N1-C2-C3-F4 58°; C2-C3-C5-N6 -180°; C3-C5-N6-C7 84°; C2-C3-C11-C12 126° | 9.10 |
| 5 | H22-N1-C2-C3 -90°; N1-C2-C3-F4 -180°; C2-C3-C5-N6 -174°; C3-C5-N6-C7 71°; C2-C3-C11-C12 87° | 14.69 |

**NC[C@@](F)(Cn1ccnn1)C[C@@]1(CCCl)CCS[C@H](Cl)C1**

| conformer | shape | ΔE (kJ/mol) |
| --- | --- | --- |
| 1 | H22-N1-C2-C3 86°; N1-C2-C3-F4 -174°; C2-C3-C5-N6 -50°; C3-C5-N6-C7 -77°; C2-C3-C11-C12 54° | 0.00 |
| 2 | H22-N1-C2-C3 -173°; N1-C2-C3-F4 -56°; C2-C3-C5-N6 -174°; C3-C5-N6-C7 81°; C2-C3-C11-C12 108°; C11 on C12 equatorial; C13 on C12 axial; Cl20 on C19 axial | 1.87 |
| 3 | H22-N1-C2-C3 60°; N1-C2-C3-F4 168°; C2-C3-C5-N6 53°; C3-C5-N6-C7 -106°; C2-C3-C11-C12 174°; C11 on C12 equatorial; C13 on C12 axial; Cl20 on C19 axial | 12.74 |
| 4 | H22-N1-C2-C3 -74°; N1-C2-C3-F4 -64°; C2-C3-C5-N6 65°; C3-C5-N6-C7 104°; C2-C3-C11-C12 154° | 15.50 |
| 5 | H22-N1-C2-C3 56°; N1-C2-C3-F4 55°; C2-C3-C5-N6 -49°; C3-C5-N6-C7 98°; C2-C3-C11-C12 -51°; C11 on C12 equatorial; C13 on C12 axial; Cl20 on C19 axial | 20.25 |